Calculated reaction enthalpies from bond strengths (isolated molecules, 298.15 K, bond dissociation enthalpies in kcal/mol, from a machine-learned potential, ±0.5 kcal/mol)

C=CCC1C=CC=CC=C1 + ammonia (N) → NCC1C=CC=CC=C1 + ethylene (C=C); broken C-C in C=CCC1C=CC=CC=C1 101.2, N-H in ammonia (N) 107.2; formed C-N in NCC1C=CC=CC=C1 86.3, C-H in ethylene (C=C) 110.5; ΔH 208.4 - 196.8 = 11.6 kcal/mol

CC(=O)C1C=CC=CC=C1 + methane (C) → ethane (CC) + O=CC1C=CC=CC=C1; broken C-C in CC(=O)C1C=CC=CC=C1 85.4, C-H in methane (C) 104.7; formed C-C in ethane (CC) 90.0, C-H in O=CC1C=CC=CC=C1 90.0; ΔH 190.1 - 180.0 = 10.1 kcal/mol